# Effects of one substituent, computed (isolated molecules, 298.15 K, ±0.02 eV)

## Bond dissociation enthalpy

substituent: molecule, product, bond dissociation enthalpy (eV)
dimethylamino: dimethylaminobenzene (CN(C)c1ccccc1), CN(C)c1c[c]ccc1 + [H], 4.861
tert-butyl: tert-butylbenzene (CC(C)(C)c1ccccc1), CC(C)(C)c1c[c]ccc1 + [H], 4.869
methoxy: anisole (COc1ccccc1), COc1c[c]ccc1 + [H], 4.872
acetamido: acetamidobenzene (CC(=O)Nc1ccccc1), CC(=O)Nc1c[c]ccc1 + [H], 4.881
H: benzene (c1ccccc1), [c]1ccccc1 + [H], 4.882
acetyl: acetophenone (CC(=O)c1ccccc1), CC(=O)c1c[c]ccc1 + [H], 4.888
acetoxy: phenyl acetate (CC(=O)Oc1ccccc1), CC(=O)Oc1c[c]ccc1 + [H], 4.895
trifluoromethyl: trifluoromethylbenzene (FC(F)(F)c1ccccc1), FC(F)(F)c1c[c]ccc1 + [H], 4.913

## Hydrogenation of the C=O bond with [H][H]

substituent: molecule, product, reaction enthalpy (eV)
chloro: COC(=O)c1cccc(C(=O)CCl)c1, COC(=O)c1cccc(C(O)CCl)c1, -0.761
methoxycarbonyl: COC(=O)CC(=O)c1cccc(C(=O)OC)c1, COC(=O)CC(O)c1cccc(C(=O)OC)c1, -0.733
methylsulfonyl: COC(=O)c1cccc(C(=O)CS(C)(=O)=O)c1, COC(=O)c1cccc(C(O)CS(C)(=O)=O)c1, -0.700
cyano: COC(=O)c1cccc(C(=O)CC#N)c1, COC(=O)c1cccc(C(O)CC#N)c1, -0.688
mercapto: COC(=O)c1cccc(C(=O)CS)c1, COC(=O)c1cccc(C(O)CS)c1, -0.678
trifluoromethyl: COC(=O)c1cccc(C(=O)CC(F)(F)F)c1, COC(=O)c1cccc(C(O)CC(F)(F)F)c1, -0.666
H: COC(=O)c1cccc(C(C)=O)c1, COC(=O)c1cccc(C(C)O)c1, -0.532
hydroxymethyl: COC(=O)c1cccc(C(=O)CCO)c1, COC(=O)c1cccc(C(O)CCO)c1, -0.514

## Proton affinity

substituent: molecule, product, proton affinity (eV)
cyano: N#CC1CN(S)CCO1, N#CC1C[NH+](S)CCO1, 8.863
trifluoromethyl: FC(F)(F)C1CN(S)CCO1, FC(F)(F)C1C[NH+](S)CCO1, 8.924
chloro: SN1CCOC(Cl)C1, S[NH+]1CCOC(Cl)C1, 9.086
ethynyl: C#CC1CN(S)CCO1, C#CC1C[NH+](S)CCO1, 9.253
mercapto: SC1CN(S)CCO1, SC1C[NH+](S)CCO1, 9.257
isopropyl: CC(C)C1CN(S)CCO1, CC(C)C1C[NH+](S)CCO1, 9.267
hydroxy: OC1CN(S)CCO1, OC1C[NH+](S)CCO1, 9.322
phenyl: SN1CCOC(c2ccccc2)C1, S[NH+]1CCOC(c2ccccc2)C1, 9.383